**Computed conformers (isolated molecules, atoms numbered as in the SMILES, hydrogens last, ±0.4 kJ/mol)**

C[C@@]1(NC[C@@H]2NCCCO2)CC[C@@H](Br)C[C@H]2NCC[C@H]21

{"conformer": "1", "shape": "C1-C2-N3-C4 -178°; C2-N3-C4-C5 -168°; N3-C4-C5-N6 59°; C4 on C5 equatorial", "energy_above_the_lowest_kj_per_mol": 0.0}
{"conformer": "2", "shape": "C1-C2-N3-C4 -180°; C2-N3-C4-C5 180°; N3-C4-C5-N6 -66°; C4 on C5 equatorial", "energy_above_the_lowest_kj_per_mol": 6.2}
{"conformer": "3", "shape": "C1-C2-N3-C4 167°; C2-N3-C4-C5 164°; N3-C4-C5-N6 -62°; C4 on C5 equatorial", "energy_above_the_lowest_kj_per_mol": 10.8}
{"conformer": "4", "shape": "C1-C2-N3-C4 51°; C2-N3-C4-C5 164°; N3-C4-C5-N6 -63°; C4 on C5 equatorial", "energy_above_the_lowest_kj_per_mol": 11.3}
{"conformer": "5", "shape": "C1-C2-N3-C4 56°; C2-N3-C4-C5 -151°; N3-C4-C5-N6 60°; C4 on C5 equatorial", "energy_above_the_lowest_kj_per_mol": 18.5}

O=C(COC(F)(F)F)/N=C/c1ccco1

{"conformer": "1", "shape": "O1-C2-C3-O4 -3°; C2-C3-O4-C5 -96°; C3-O4-C5-F6 -68°; O1-C2-N9-C10 30°; N9-C10-C11-C12 2°", "energy_above_the_lowest_kj_per_mol": 0.0}
{"conformer": "2", "shape": "O1-C2-C3-O4 -4°; C2-C3-O4-C5 97°; C3-O4-C5-F6 67°; O1-C2-N9-C10 25°; N9-C10-C11-C12 2°", "energy_above_the_lowest_kj_per_mol": 0.8}
{"conformer": "3", "shape": "O1-C2-C3-O4 -5°; C2-C3-O4-C5 -94°; C3-O4-C5-F6 52°; O1-C2-N9-C10 31°; N9-C10-C11-C12 -179°", "energy_above_the_lowest_kj_per_mol": 0.9}
{"conformer": "4", "shape": "O1-C2-C3-O4 0°; C2-C3-O4-C5 -180°; C3-O4-C5-F6 -60°; O1-C2-N9-C10 -1°; N9-C10-C11-C12 0°", "energy_above_the_lowest_kj_per_mol": 1.1}
{"conformer": "5", "shape": "O1-C2-C3-O4 0°; C2-C3-O4-C5 -180°; C3-O4-C5-F6 -60°; O1-C2-N9-C10 1°; N9-C10-C11-C12 180°", "energy_above_the_lowest_kj_per_mol": 2.3}